Computed reaction enthalpies from bond strengths (gas phase, 298.15 K, bond dissociation enthalpies in kcal/mol, ±0.4 kcal/mol)

O=C(O)CCP + water (O) → O=C(O)CO + methylphosphine (CP)
Broken: C-C in O=C(O)CCP 81.8, O-H in water (O) 118.6
Formed: C-O in O=C(O)CO 90.6, C-H in methylphosphine (CP) 98.0
ΔH = 200.4 - 188.6 = 11.8 kcal/mol